# Bonds broken and formed (calculated, gas phase, 298.15 K, bond dissociation enthalpies in kcal/mol, ±0.6 kcal/mol)

N#CC(N)(CC1CC1)c1ccc(N)cc1 + hydrogen bromide (Br) -> N#CC(N)(Br)CC1CC1 + aniline (Nc1ccccc1): ΔH 7.5 kcal/mol
  broken: C-C in N#CC(N)(CC1CC1)c1ccc(N)cc1 87.7, Br-H in hydrogen bromide (Br) 87.2
  formed: C-Br in N#CC(N)(Br)CC1CC1 53.8, C-H in aniline (Nc1ccccc1) 113.6

N#CC(N)(CC1CCC1)c1ccc(Cl)cc1 + ammonia (N) -> aminomethylcyclobutane (NCC1CCC1) + N#CC(N)c1ccc(Cl)cc1: ΔH 15.9 kcal/mol
  broken: C-C in N#CC(N)(CC1CCC1)c1ccc(Cl)cc1 66.3, N-H in ammonia (N) 107.2
  formed: C-N in aminomethylcyclobutane (NCC1CCC1) 84.6, C-H in N#CC(N)c1ccc(Cl)cc1 73.0

N#CC(N)(CCC(=O)O)c1ccc(Cl)cc1 + hydrogen ([H][H]) -> acetic acid (CC(=O)O) + CC(N)(C#N)c1ccc(Cl)cc1: ΔH -9.5 kcal/mol
  broken: C-C in N#CC(N)(CCC(=O)O)c1ccc(Cl)cc1 88.6, H-H in hydrogen ([H][H]) 104.1
  formed: C-H in acetic acid (CC(=O)O) 98.6, C-H in CC(N)(C#N)c1ccc(Cl)cc1 103.6